Reaction thermochemistry, calculated (gas phase, 298.15 K, machine-learned potential, ±2 kJ/mol)

reaction: type | heat of reaction (kJ/mol) | Gibbs energy of reaction (kJ/mol)
NCCNCBr + N -> NCCNCN + Br: exchange of bromine for amino | 39 | 41
NCCNCBr + Cl -> NCCNCCl + Br: exchange of bromine for chlorine | 19 | 19
NCCNCC(F)(F)F + C -> CC(F)(F)F + CNCCN: exchange of groups with methane | 11 | 4
NCCNCC(F)(F)F + ClCl -> NCCNC(Cl)C(F)(F)F + Cl: chlorination of a saturated carbon | -130 | -127
NCCNCCN + C -> CCNCCN + CN: exchange of groups with methane | 22 | 13
NCCNCCN + ClCl -> NCCNCC(N)Cl + Cl: chlorination of a saturated carbon | -151 | -148
NCCNCCO -> NCCNCC=O + [H][H]: loss of hydrogen from the alcohol | 79 | 42
NCCNCCO + ClCl -> NCC(Cl)NCCO + Cl: chlorination of a saturated carbon | -149 | -148
NCCNCCl + O -> NCCNCO + Cl: exchange of chlorine for hydroxyl | 12 | 18
NCCNCCl + ClCl -> NC(Cl)CNCCl + Cl: chlorination of a saturated carbon | -153 | -151
NCCNCO + C -> CCN + CNCO: exchange of groups with methane | 33 | 20
NCCNCO + C -> CCNCO + CN: exchange of groups with methane | 33 | 20